Enthalpies of isomers (computed, isolated molecules, 298.15 K)

C9H18FN (±0.9 kJ/mol)

isomer	ΔH relative to the lowest isomer listed (kJ/mol)
CN(/C=C/CF)CC(C)(C)C	0.0
CN(/C=C\CF)CC(C)(C)C	16.0

C14H12FN (±1.1 kJ/mol)

isomer	ΔH relative to the lowest isomer listed (kJ/mol)
FC/C=C/c1cccc(-c2ccncc2)c1	0.0
FC/C=C\c1cccc(-c2ccncc2)c1	6.3

C12H13F (±1 kJ/mol)

isomer	ΔH relative to the lowest isomer listed (kJ/mol)
Cc1ccc(/C=C/[C@@H]2C[C@@H]2F)cc1	0.0
Cc1ccc(/C=C/[C@@H]2C[C@H]2F)cc1	0.2
Cc1ccc(/C=C\[C@@H]2C[C@H]2F)cc1	4.7
Cc1ccc(/C=C\[C@@H]2C[C@@H]2F)cc1	12.7

C6H11BrO3 (±1.9 kJ/mol)

isomer	ΔH relative to the lowest isomer listed (kJ/mol)
COCCC(=O)C[C@@H](O)Br	0.0
COC(Br)(CC(C)=O)OC	9.5
COC(CBr)(OC)[C@@H]1CO1	155.5